**Calculated tautomeric equilibria (isolated molecules, 298.15 K, from a machine-learned potential, ±2 kJ/mol)**

tautomer A	tautomer B	ΔH (A to B) (kJ/mol)	ΔG (A to B) (kJ/mol)	B at equilibrium (%)
COC(O)=C1CC(=C(N)O)C(=O)O1	COC(=O)C1CC(C(N)=O)C(=O)O1	-146.4	-143.4	>99
COC(O)=C1CC(C(N)=O)=C(O)O1	COC(=O)C1CC(C(N)=O)C(=O)O1	-160.1	-155.9	>99
COC(=O)C1CC(=C(N)O)C(=O)O1	COC(=O)C1CC(C(N)=O)C(=O)O1	-45.5	-44.6	>99
COC(=O)C1CC(C(=N)O)C(=O)O1	COC(=O)C1CC(C(N)=O)C(=O)O1	-59.9	-60.5	>99